Deprotonation enthalpies (computed, gas phase, 298.15 K, ±2 kJ/mol):

CC(CO)c1nnsn1:

ion formed	atom	deprotonation enthalpy (kJ/mol)
CC(C[O-])c1nnsn1	O	1529.8

C[Si](C)(C)C(Cl)CC(N)=O:

ion formed	atom	deprotonation enthalpy (kJ/mol)
C[Si](C)(C)C(Cl)CC([NH-])=O	N	1470.2